Bond lengths and angles, calculated (gas phase, atoms numbered as in the SMILES, hydrogens last)

**Cc1cc(F)c2ccnnc2c1**

bond: length (Å)
C1-C2: 1.500
C2:C3: 1.424
C3:C4: 1.359
C4-F5: 1.342
C4:C6: 1.413
C6:C7: 1.400
C7:C8: 1.371
C8:N9: 1.359
N9:N10: 1.301
N10:C11: 1.364
C11:C12: 1.417
C12:C2: 1.370
C11:C6: 1.411

angle: value (degrees)
C1-C2-C3: 118.7
C1-C2-C12: 121.9
C3-C2-C12: 119.4
C2-C3-C4: 120.0
C3-C4-F5: 120.3
C3-C4-C6: 122.3
F5-C4-C6: 117.5
C4-C6-C7: 125.5
C4-C6-C11: 117.4
C7-C6-C11: 117.1
C6-C7-C8: 116.9
C7-C8-N9: 123.9
C8-N9-N10: 120.1
N9-N10-C11: 120.0

**Cc1cc(F)cc(OC(=O)OC(=O)c2nnn[nH]2)c1O**

bond: length (Å)
C1-C2: 1.499
C2:C3: 1.389
C3:C4: 1.385
C4-F5: 1.344
C4:C6: 1.378
C6:C7: 1.385
C7-O8: 1.407
O8-C9: 1.324
C9=O10: 1.189
C9-O11: 1.377
O11-C12: 1.359
C12=O13: 1.192
C12-C14: 1.480
C14:N15: 1.314
N15:N16: 1.356
N16:N17: 1.293
N17:N18: 1.336
C7:C19: 1.388
C19-O20: 1.351
C19:C2: 1.402
N18:C14: 1.336

angle: value (degrees)
C1-C2-C3: 121.8
C1-C2-C19: 118.9
C3-C2-C19: 119.3
C2-C3-C4: 120.2
C3-C4-F5: 119.1
C3-C4-C6: 121.9
F5-C4-C6: 119.0
C4-C6-C7: 117.2
C6-C7-O8: 117.7
C6-C7-C19: 123.0
O8-C7-C19: 119.2
C7-O8-C9: 115.6
O8-C9-O10: 129.3
O8-C9-O11: 106.9

**Cc1cc(N(C)C)cc(C=O)c1S**

bond: length (Å)
C1-C2: 1.501
C2:C3: 1.388
C3:C4: 1.405
C4-N5: 1.391
N5-C6: 1.449
N5-C7: 1.448
C4:C8: 1.394
C8:C9: 1.400
C9-C10: 1.472
C10=O11: 1.216
C9:C12: 1.404
C12-S13: 1.758
C12:C2: 1.405

angle: value (degrees)
C1-C2-C3: 119.7
C1-C2-C12: 120.2
C3-C2-C12: 120.1
C2-C3-C4: 122.7
C3-C4-N5: 121.5
C3-C4-C8: 116.5
N5-C4-C8: 122.0
C4-N5-C6: 117.3
C4-N5-C7: 117.1
C6-N5-C7: 115.3
C4-C8-C9: 122.0
C8-C9-C10: 114.0
C8-C9-C12: 120.5
C10-C9-C12: 125.5

**Cc1cc(N(C)C)cc2c(O)c(Br)c(N)cc12**

bond: length (Å)
C1-C2: 1.501
C2:C3: 1.368
C3:C4: 1.423
C4-N5: 1.408
N5-C6: 1.456
N5-C7: 1.447
C4:C8: 1.375
C8:C9: 1.417
C9:C10: 1.419
C10-O11: 1.353
C10:C12: 1.377
C12-Br13: 1.895
C12:C14: 1.415
C14-N15: 1.392
C14:C16: 1.378
C16:C17: 1.412
C17:C2: 1.430
C17:C9: 1.413

angle: value (degrees)
C1-C2-C3: 120.3
C1-C2-C17: 120.1
C3-C2-C17: 119.5
C2-C3-C4: 122.7
C3-C4-N5: 118.3
C3-C4-C8: 118.4
N5-C4-C8: 123.2
C4-N5-C6: 115.0
C4-N5-C7: 115.6
C6-N5-C7: 110.9
C4-C8-C9: 120.2
C8-C9-C10: 120.5
C8-C9-C17: 121.3
C10-C9-C17: 118.2